Enthalpies of isomers, calculated (gas phase, 298.15 K)

C7H10N2O2S (±2 kJ/mol):

| isomer | enthalpy above the lowest of these (kJ/mol) |
| --- | --- |
| C#CCNC(=O)[C@@H](S)CC(N)=O | 63.6 |
| CS(=O)(=O)c1cnccc1CN | 53.3 |
| Cc1cnc(S(C)(=O)=O)cc1N | 0.0 |
| CCc1ccc(S(C)(=O)=O)nn1 | 130.1 |

C5H6BrNO2 (±0.8 kJ/mol):

| isomer | enthalpy above the lowest of these (kJ/mol) |
| --- | --- |
| C=C/C=N/OC(=O)CBr | 0.0 |
| C=C/C=N\OC(=O)CBr | 3.2 |

C13H16O2 (±1 kJ/mol):

| isomer | enthalpy above the lowest of these (kJ/mol) |
| --- | --- |
| O=C1CC[C@@H](Cc2ccccc2)C[C@@H]1O | 6.3 |
| O=C1CC[C@@H](Cc2ccccc2)C[C@H]1O | 0.0 |

C13H13FN6O3S (±4 kJ/mol):

| isomer | enthalpy above the lowest of these (kJ/mol) |
| --- | --- |
| O=C(O)[C@@H](Oc1nnc(/N=N/C2CCC2)[nH]1)Sc1cc(F)ccn1 | 0.0 |
| CC#C[C@@]1(NC(=O)Nc2nnon2)CC[C@@]2(C#N)O[C@H](F)[C@H]2SC1 | 190.4 |

C6H12O2 (±1.5 kJ/mol):

| isomer | enthalpy above the lowest of these (kJ/mol) |
| --- | --- |
| CC(C)CC(=O)CO | 0.0 |
| C[C@@H](CO)CCC=O | 36.3 |
| CC[C@@H]1O[C@H]1CCO | 110.1 |
| COC[C@@H](C)CC=O | 72.4 |
| COC/C=C\CCO | 127.3 |
| CO[C@@H]1C[C@@H]1CCO | 153.1 |

C11H13ClO3 (±1 kJ/mol):

| isomer | enthalpy above the lowest of these (kJ/mol) |
| --- | --- |
| O[C@@H]([C@@H]1CO1)[C@@H](O)Cc1ccc(Cl)cc1 | 2.4 |
| O[C@H]([C@@H]1CO1)[C@@H](O)Cc1ccc(Cl)cc1 | 3.4 |
| O[C@@H]([C@H](O)Cc1ccc(Cl)cc1)[C@@H]1CO1 | 0.0 |
| O[C@@H]([C@@H](O)Cc1ccc(Cl)cc1)[C@H]1CO1 | 3.0 |

C7H13NO2S (±2 kJ/mol):

| isomer | enthalpy above the lowest of these (kJ/mol) |
| --- | --- |
| NS(=O)(=O)[C@@H]1C[C@H]2CC[C@H]2C1 | 0.0 |
| C=CCNS(=O)(=O)CC1CC1 | 113.4 |
| C=C(C)CC(=O)NC[S@@](C)=O | 13.6 |

C8H10O3 (±0.9 kJ/mol):

| isomer | enthalpy above the lowest of these (kJ/mol) |
| --- | --- |
| CC(=O)O/C=C\C=C/[C@@H]1CO1 | 6.6 |
| CC(=O)O/C=C/C=C\[C@@H]1CO1 | 6.8 |
| CC(=O)O/C=C/C=C/[C@@H]1CO1 | 0.7 |
| CC(=O)O/C=C\C=C\[C@@H]1CO1 | 0.0 |